# Proton affinities, calculated (isolated molecules, 298.15 K, ±2 kJ/mol)

## C=CC(CN)SC#N

ion formed: atom | proton affinity (kJ/mol)
- C=CC(C[NH3+])SC#N: N | 895

## C=CC(COC)SC#N

- C=CC(COC)SC#[NH+]: N | 835
- C=CC(C[OH+]C)SC#N: O | 810
- C=CC(COC)[SH+]C#N: S | 747

## C=CC(O)SC#N

- C=CC(O)SC#[NH+]: N | 815
- C=CC([OH2+])SC#N: O | 731

## C=CC(SC#N)B(O)O

- C=CC(SC#[NH+])B(O)O: N | 828
- C=CC(SC#N)B(O)[OH2+]: O | 762
- C=CC([SH+]C#N)B(O)O: S | 738

## C=CC(SC#N)C(=O)O

- C=CC(SC#[NH+])C(=O)O: N | 811
- C=CC(SC#N)C(O)=[OH+]: O | 781
- C=CC([SH+]C#N)C(=O)O: S | 711
- C=CC(SC#N)C(=O)[OH2+]: O | 709

## C=CC(SC#N)C(C)=O

- C=CC(SC#[NH+])C(C)=O: N | 820
- C=CC(SC#N)C(C)=[OH+]: O | 793

## C=CC(SC#N)C(F)F

- C=CC(SC#[NH+])C(F)F: N | 805
- C=CC([SH+]C#N)C(F)F: S | 696

## C=CC(SC#N)C(N)=O

- C=CC(SC#N)C(N)=[OH+]: O | 843
- C=CC(SC#[NH+])C(N)=O: N | 826
- C=CC([SH+]C#N)C(N)=O: S | 736